Isomers (calculated, isolated molecules, 298.15 K)

C14H17ClN4O4 (±0.3 kcal/mol)

isomer: ΔH relative to the lowest isomer listed (kcal/mol)
CCOc1c(CCc2cnoc2Cl)nnc(/C=N\O)c1CCO: 2.5
CCOc1c(CCc2cnoc2Cl)nnc(/C=N/O)c1CCO: 0.0

C10H11NO3 (±0.6 kcal/mol)

O=[N+]([O-])[C@H]1CO[C@H](c2ccccc2)C1: 77.3
O=[N+]([O-])[C@H]1C[C@H](c2ccccc2)CO1: 74.9
O=C(O)[C@H](N[C@H]1CO1)c1ccccc1: 29.3
C#CC[C@H]1C(=O)NC(=O)[C@@H]1CC(C)=O: 22.8
NC(=O)[C@H]1CC[C@H](c2ccco2)C1=O: 8.6
CC[C@H]1C(=O)NC(=O)[C@@H]1c1ccco1: 0.0

C4H7Cl (±0.15 kcal/mol)

C[C@H]1C[C@H]1Cl: 0.5
C[C@H]1C[C@@H]1Cl: 0.0

C13H19N (±0.2 kcal/mol)

N[C@H]1CCC[C@H](Cc2ccccc2)C1: 0.8
N[C@H]1CCC[C@@H](Cc2ccccc2)C1: 0.0